Computed proton affinities of NC1NCCC1C=NO (isolated molecules, 298.15 K, from a machine-learned potential, ±0.02 eV)

ion formed: atom; proton affinity (eV)
NC1[NH2+]CCC1C=NO: N; 10.092
[NH3+]C1NCCC1C=NO: N; 9.989
NC1NCCC1C=[NH+]O: N; 9.511